**Computed geometry and vibrations of CS(=O)(=O)c1ccc(O)c(CCc2cccc(NN)c2)c1, C15H18N2O3S (isolated molecules, Å, at the energy minimum)**

39
CS(=O)(=O)c1ccc(O)c(CCc2cccc(NN)c2)c1 C15H18N2O3S
C -1.8929 2.7136 -2.6683
S -2.1213 1.1903 -1.8012
O -2.4684 1.5267 -0.4459
O -3.0002 0.3719 -2.5833
C -0.5287 0.4564 -1.8035
C -0.2000 -0.4646 -2.7909
C 1.0596 -1.0446 -2.7709
C 1.9638 -0.7151 -1.7639
O 3.1970 -1.2875 -1.6961
C 1.6419 0.2075 -0.7626
C 2.5784 0.4733 0.3814
C 2.5659 -0.6698 1.4193
C 1.1640 -1.0951 1.7704
C 0.7384 -2.3955 1.5219
C -0.5947 -2.7418 1.7351
C -1.5091 -1.7930 2.1595
C -1.0918 -0.4796 2.4019
N -2.0386 0.4633 2.8246
N -1.7114 1.8110 2.5214
C 0.2500 -0.1501 2.2378
C 0.3823 0.7916 -0.8058
H -2.8682 3.1945 -2.6973
H -1.5430 2.4956 -3.6732
H -1.1779 3.3254 -2.1257
H -0.9278 -0.7342 -3.5422
H 1.3354 -1.7721 -3.5240
H 3.2984 -1.9027 -2.4261
H 2.2738 1.4024 0.8632
H 3.5962 0.6100 0.0156
H 3.1080 -1.5245 1.0155
H 3.1041 -0.3313 2.3068
H 1.4396 -3.1294 1.1466
H -0.9278 -3.7521 1.5408
H -2.5513 -2.0567 2.2885
H -2.9620 0.2072 2.5037
H -2.0817 2.0524 1.6076
H -2.1445 2.3941 3.2216
H 0.5550 0.8691 2.4248
H 0.0897 1.4835 -0.0271

Harmonic vibrations (cm^-1): 18, 26, 34, 70, 80, 92, 109, 142, 164, 183, 211, 224, 244, 252, 284, 305, 320, 330, 354, 363, 379, 381, 400, 457, 470, 476, 492, 504, 525, 534, 562, 577, 610, 642, 666, 694, 709, 748, 756, 766, 783, 793, 827, 870, 892, 903, 912, 930, 959, 968, 976, 978, 979, 986, 1002, 1014, 1025, 1105, 1112, 1130, 1136, 1174, 1176, 1182, 1190, 1206, 1227, 1252, 1295, 1298, 1306, 1329, 1341, 1352, 1354, 1357, 1363, 1373, 1383, 1450, 1460, 1463, 1465, 1487, 1497, 1515, 1538, 1544, 1638, 1642, 1653, 1656, 1684, 3042, 3055, 3059, 3093, 3108, 3165, 3167, 3171, 3175, 3175, 3192, 3195, 3203, 3212, 3469, 3525, 3591, 3836
Zero-point energy: 8.599 eV
Entropy at 298.15 K (vibrations below 60 cm^-1 counted as 60): 596.8 J/(mol K)
Rotational constants (GHz): 0.339, 0.290, 0.197